Geometry (computed, isolated molecules, Å, at the energy minimum):

24
C8H11F3O2
C -0.6640 2.0468 -1.3187
H 0.2451 -2.1379 1.3455
H 1.7937 -0.8292 2.5131
H 0.1006 2.2522 -0.5854
H 2.0216 0.1588 1.0558
O -1.4900 -0.5726 0.7187
C -0.6899 -0.3786 -0.4251
H -2.2355 0.5311 -1.6194
H 0.9246 -1.1070 -1.4890
C -0.2959 1.1578 -2.4671
C 0.3675 -1.1749 -0.5649
O 2.2243 -1.8957 0.7896
C -1.1852 0.6288 -1.3811
C 2.3624 -0.7358 1.5831
C 0.8730 -2.1515 0.4519
H 3.4180 -0.6349 1.8159
H -1.3748 2.8412 -1.4828
C -1.7356 0.4818 1.5157
H -0.7551 1.3433 -3.4252
F -2.6366 1.3251 1.0095
H 0.7207 0.8001 -2.5121
F -0.6349 1.1908 1.7772
F -2.2153 0.0185 2.6582
H 0.8614 -3.1582 0.0365
SMILES: COC/C=C(\OC(F)(F)F)C1CC1